Computed bond strengths (isolated molecules, 298.15 K, ±0.4 kcal/mol)

**C=CCC=CBr**

bond,radicals formed,bond dissociation enthalpy (kcal/mol)
C-C,vinyl radical ([CH]=C) + [CH2]C=CBr,84.7
C-C,allyl radical ([CH2]C=C) + [CH]=CBr,85.7
C-Br,[CH]=CCC=C + bromine atom ([Br]),80.9
C-H,[CH]=CCC=CBr + hydrogen atom ([H]),111.3
C-H,C=[C]CC=CBr + hydrogen atom ([H]),108.3
C-H,C=C[CH]C=CBr + hydrogen atom ([H]),74.8
C-H,C=CC[C]=CBr + hydrogen atom ([H]),106.6
C-H,C=CCC=[C]Br + hydrogen atom ([H]),108.8

**CC#CC=CBr**

bond,radicals formed,bond dissociation enthalpy (kcal/mol)
C-C,methyl radical ([CH3]) + [C]#CC=CBr,124.1
C-C,[C]#CC + [CH]=CBr,136.8
C-Br,[CH]=CC#CC + bromine atom ([Br]),82.3
C-H,[CH2]C#CC=CBr + hydrogen atom ([H]),87.6
C-H,CC#C[C]=CBr + hydrogen atom ([H]),99.6
C-H,CC#CC=[C]Br + hydrogen atom ([H]),110.0